Computed enthalpies of isomers of C7H7ClO2 (gas phase, 298.15 K, machine-learned potential, ±0.2 kcal/mol)

isomer,relative enthalpy (kcal/mol)
C#CC[C@@H](O)/C=C\C(=O)Cl,1.6
C#CC[C@@H](O)/C=C/C(=O)Cl,0.0